Calculated conformers (gas phase, atoms numbered as in the SMILES, hydrogens last, ±0.4 kJ/mol)

**NC(=O)C/C(O)=C/C(F)(F)F**

| conformer | shape | relative energy (kJ/mol) |
| --- | --- | --- |
| 1 | H12-N1-C2-O3 1°; N1-C2-C4-C5 135°; C2-C4-C5-O6 47°; C4-C5-O6-H16 -20°; C5-C7-C8-F9 -178°; hydrogen bond O6-H···O3 1.80 Å | 0.00 |
| 2 | H12-N1-C2-O3 3°; N1-C2-C4-C5 48°; C2-C4-C5-O6 -73°; C4-C5-O6-H16 179°; C5-C7-C8-F9 121° | 1.70 |
| 3 | H12-N1-C2-O3 1°; N1-C2-C4-C5 131°; C2-C4-C5-O6 48°; C4-C5-O6-H16 -19°; C5-C7-C8-F9 -1°; hydrogen bond O6-H···O3 1.81 Å | 2.79 |
| 4 | H12-N1-C2-O3 174°; N1-C2-C4-C5 105°; C2-C4-C5-O6 -160°; C4-C5-O6-H16 -179°; C5-C7-C8-F9 128° | 9.16 |

**CC(=O)Nc1nc(CO)co1**

| conformer | shape | relative energy (kJ/mol) |
| --- | --- | --- |
| 1 | C1-C2-N4-C5 -1°; C2-N4-C5-N6 1°; N6-C7-C8-O9 57°; C7-C8-O9-H18 -51° | 0.00 |
| 2 | C1-C2-N4-C5 0°; C2-N4-C5-N6 -1°; N6-C7-C8-O9 -180°; C7-C8-O9-H18 -179° | 3.41 |
| 3 | C1-C2-N4-C5 1°; C2-N4-C5-N6 177°; N6-C7-C8-O9 57°; C7-C8-O9-H18 -51° | 5.18 |
| 4 | C1-C2-N4-C5 0°; C2-N4-C5-N6 -179°; N6-C7-C8-O9 -180°; C7-C8-O9-H18 -180° | 8.60 |